Bonds broken and formed (calculated, gas phase, 298.15 K, bond dissociation enthalpies in kJ/mol, machine-learned potential, ±1.9 kJ/mol)

C[SiH2]C(C)(C)C + ClCl → Cl + C[SiH2]C(C)(C)CCl
Broken: H-C in C[SiH2]C(C)(C)C 414.1, Cl-Cl in ClCl 242.0
Formed: H-Cl in Cl 431.1, C-Cl in C[SiH2]C(C)(C)CCl 347.1
ΔH = 656.1 - 778.2 = -122.1 kJ/mol